**Conformers, computed (gas phase, atoms numbered as in the SMILES, hydrogens last, ±0.004 eV)**

CC(C)(C)/C=C/C[SiH3]

| conformer | shape | energy above the lowest (eV) |
| --- | --- | --- |
| 1 | C1-C2-C5-C6 -121°; C5-C6-C7-Si8 -107° | 0.000 |
| 2 | C1-C2-C5-C6 0°; C5-C6-C7-Si8 0° | 0.056 |

CC(C)(C)/C=C\C[SiH3]

| conformer | shape | energy above the lowest (eV) |
| --- | --- | --- |
| 1 | C1-C2-C5-C6 -65°; C5-C6-C7-Si8 -109° | 0.000 |
| 2 | C1-C2-C5-C6 -11°; C5-C6-C7-Si8 -91° | 0.010 |
| 3 | C1-C2-C5-C6 -1°; C5-C6-C7-Si8 178° | 0.131 |

CC(C)(C)/C=C/Cc1ccc(C(F)(F)F)cc1

| conformer | shape | energy above the lowest (eV) |
| --- | --- | --- |
| 1 | C1-C2-C5-C6 -122°; C5-C6-C7-C8 -121°; C6-C7-C8-C9 -124°; C10-C11-C12-F13 91° | 0.000 |
| 2 | C1-C2-C5-C6 0°; C5-C6-C7-C8 0°; C6-C7-C8-C9 -89°; C10-C11-C12-F13 -89° | 0.001 |
| 3 | C1-C2-C5-C6 -120°; C5-C6-C7-C8 1°; C6-C7-C8-C9 -89°; C10-C11-C12-F13 -155° | 0.001 |
| 4 | C1-C2-C5-C6 -117°; C5-C6-C7-C8 122°; C6-C7-C8-C9 -57°; C10-C11-C12-F13 45° | 0.001 |
| 5 | C1-C2-C5-C6 -121°; C5-C6-C7-C8 -119°; C6-C7-C8-C9 62°; C10-C11-C12-F13 -127° | 0.002 |

CC(C)(C)/C=C\Cc1ccc(C(F)(F)F)cc1

| conformer | shape | energy above the lowest (eV) |
| --- | --- | --- |
| 1 | C1-C2-C5-C6 180°; C5-C6-C7-C8 -121°; C6-C7-C8-C9 -138°; C10-C11-C12-F13 -4° | 0.000 |
| 2 | C1-C2-C5-C6 180°; C5-C6-C7-C8 123°; C6-C7-C8-C9 -48°; C10-C11-C12-F13 -137° | 0.001 |
| 3 | C1-C2-C5-C6 177°; C5-C6-C7-C8 127°; C6-C7-C8-C9 -53°; C10-C11-C12-F13 144° | 0.004 |
| 4 | C1-C2-C5-C6 -123°; C5-C6-C7-C8 -104°; C6-C7-C8-C9 -145°; C10-C11-C12-F13 6° | 0.022 |
| 5 | C1-C2-C5-C6 5°; C5-C6-C7-C8 95°; C6-C7-C8-C9 168°; C10-C11-C12-F13 -33° | 0.025 |

CC(C)(C)C/C=C\C(F)(F)F

| conformer | shape | energy above the lowest (eV) |
| --- | --- | --- |
| 1 | C1-C2-C5-C6 178°; C2-C5-C6-C7 121°; C6-C7-C8-F9 -60° | 0.000 |
| 2 | C1-C2-C5-C6 66°; C2-C5-C6-C7 -103°; C6-C7-C8-F9 -7° | 0.028 |

CC(C)(C)C/C=C/C(F)F

| conformer | shape | energy above the lowest (eV) |
| --- | --- | --- |
| 1 | C1-C2-C5-C6 60°; C2-C5-C6-C7 -115°; C6-C7-C8-F9 123° | 0.000 |
| 2 | C1-C2-C5-C6 62°; C2-C5-C6-C7 0°; C6-C7-C8-F9 122° | 0.143 |
| 3 | C1-C2-C5-C6 -63°; C2-C5-C6-C7 0°; C6-C7-C8-F9 -125° | 0.186 |